One bond to hydrogen stretched or pressed, calculated positions (Å) and forces (eV/Å, ±0.009). Atoms in the order of the SMILES, hydrogens last

| molecule | bond | relaxed length (Å) | length (Å) | force on H, away from its neighbour (eV/Å) | energy above the relaxed shape (eV) |
| --- | --- | --- | --- | --- | --- |
| CN(C)CSCCF | C7–H19 | 1.088 | 1.002 | 3.718 | 0.148 |
| C#CC[C@@H]1CC[C@H](O)C1=O | C6–H18 | 1.093 | 0.961 | 6.307 | 0.363 |
| C=CC[C@@H](O)/C=C/C(=O)c1ccco1 | C6–H22 | 1.086 | 1.194 | -2.736 | 0.165 |

CN(C)CSCCF:

20
positions, forces
C -1.781 0.713 0.222 0.010 -0.009 -0.024
N -0.667 1.554 -0.172 -0.014 -0.004 0.003
C -0.845 2.074 -1.515 -0.009 0.009 0.001
C 0.608 0.929 0.011 0.023 0.009 -0.014
S 0.950 -0.596 -0.979 0.013 0.007 0.002
C 0.581 -1.878 0.242 -0.078 0.023 0.036
C 1.770 -2.113 1.143 -2.771 1.227 1.827
F 1.449 -3.086 2.084 -0.030 -0.048 0.066
H -1.649 0.390 1.254 0.001 -0.005 0.012
H -2.702 1.290 0.158 -0.008 0.004 0.002
H -1.883 -0.174 -0.418 -0.002 0.015 0.008
H -0.891 1.278 -2.270 0.000 -0.011 -0.004
H -0.017 2.738 -1.760 0.006 0.005 -0.004
H -1.770 2.646 -1.558 0.001 -0.005 0.003
H 0.739 0.659 1.059 -0.004 -0.005 0.007
H 1.388 1.634 -0.270 -0.005 -0.006 0.008
H -0.293 -1.600 0.827 0.000 -0.003 -0.019
H 0.344 -2.786 -0.311 0.008 0.003 0.008
H 2.560 -2.436 0.619 2.921 -1.231 -1.944
H 2.045 -1.208 1.683 -0.063 0.024 0.026

C#CC[C@@H]1CC[C@H](O)C1=O:

20
positions, forces
C -1.268 3.020 1.893 -0.024 0.023 0.008
C -0.456 2.201 1.543 0.018 -0.017 -0.003
C 0.500 1.197 1.085 -0.019 0.004 -0.020
C 0.156 0.688 -0.322 0.021 -0.007 -0.003
C -1.148 -0.127 -0.385 -0.047 0.024 -0.090
C -0.704 -1.596 -0.294 -1.533 1.383 -5.623
C 0.549 -1.612 -1.158 -0.045 0.049 -0.130
O 1.389 -2.716 -0.991 -0.035 -0.013 0.023
C 1.218 -0.313 -0.754 0.018 0.008 -0.003
O 2.416 -0.177 -0.681 -0.012 0.004 0.005
H -1.973 3.747 2.210 0.009 -0.005 -0.002
H 0.506 0.360 1.787 0.006 -0.006 0.008
H 1.507 1.613 1.076 0.008 0.000 0.002
H 0.154 1.538 -1.004 -0.001 0.000 0.002
H -1.840 0.157 0.406 0.009 -0.008 -0.002
H -1.652 0.046 -1.336 0.003 0.016 0.022
H -1.463 -2.296 -0.631 -0.022 0.032 -0.108
H -0.458 -1.827 0.606 1.591 -1.498 5.916
H 0.247 -1.503 -2.211 0.029 0.004 -0.001
H 2.289 -2.371 -0.961 0.025 0.010 0.000

C=CC[C@@H](O)/C=C/C(=O)c1ccco1:

26
positions, forces
C -3.037 2.623 0.547 0.000 0.001 0.010
C -2.095 2.326 -0.349 -0.006 0.017 0.019
C -0.841 3.125 -0.527 -0.007 0.031 -0.038
C 0.376 2.396 0.067 0.002 0.039 -0.093
O 0.220 2.200 1.456 0.007 -0.023 -0.009
C 0.654 1.126 -0.678 0.319 0.235 -2.454
C 0.746 -0.082 -0.118 0.010 0.012 -0.130
C 1.012 -1.268 -0.964 0.008 -0.045 -0.005
O 1.117 -1.213 -2.178 0.010 -0.014 -0.024
C 1.154 -2.563 -0.289 -0.019 0.011 -0.008
C 1.412 -3.806 -0.787 0.019 0.011 -0.016
C 1.440 -4.686 0.331 -0.007 -0.024 -0.012
C 1.194 -3.913 1.422 0.005 -0.011 0.010
O 1.017 -2.620 1.069 0.007 0.010 0.004
H -2.956 3.504 1.172 -0.004 -0.014 -0.009
H -3.918 2.007 0.666 0.011 0.007 -0.004
H -2.205 1.438 -0.960 0.004 -0.010 -0.007
H -0.655 3.311 -1.587 0.001 -0.008 0.032
H -0.936 4.087 -0.024 0.000 -0.013 0.003
H 1.244 3.050 -0.043 -0.006 -0.013 0.000
H -0.676 1.877 1.601 -0.003 0.002 -0.002
H 0.801 1.214 -1.860 -0.338 -0.238 2.705
H 0.644 -0.212 0.949 -0.002 0.019 0.009
H 1.564 -4.036 -1.826 -0.005 -0.001 0.012
H 1.617 -5.746 0.329 -0.003 0.013 0.006
H 1.117 -4.129 2.472 -0.002 0.007 0.004